Computed enthalpies of isomers (gas phase, 298.15 K)

C13H10BrN (±0.7 kcal/mol):

isomer: ΔH relative to the lowest isomer listed (kcal/mol)
Brc1cccc(/C=C/c2ccncc2)c1: 0.0
N#Cc1ccc([C@H]2C=C[C@@H](Br)C=C2)cc1: 8.9
N#Cc1ccc(/C=C/C=C/C=C\Br)cc1: 21.7

C9H17N3O3 (±0.2 kcal/mol):

N[C@@]12CCNC[C@H]1OCNC[C@H]2C(=O)O: 0.0
N[C@@]12CCNC[C@@H]1OCNC[C@H]2C(=O)O: 2.3
N[C@@]12CCNC[C@H]1OCNC[C@@H]2C(=O)O: 3.0
N[C@@]12CCNC[C@@H]1OCNC[C@@H]2C(=O)O: 3.4

C6H6N2O (±0.4 kcal/mol):

2-carbamoylpyridine (NC(=O)c1ccccn1): 0.0
COc1c[nH]cc1C#N: 38.8
C=Cc1cc(C=O)n[nH]1: 42.9
Cc1cnnc(C=O)c1: 44.3

C4H7BrFNO2S (±0.2 kcal/mol):

NS(=O)(=O)[C@]1(Br)C[C@@H](F)C1: 0.0
NS(=O)(=O)[C@]1(Br)C[C@H](F)C1: 0.8

C4H9FN2 (±0.3 kcal/mol):

NC/C=N/CCF: 0.0
NCC/N=C/CF: 2.1
CN(C)C/N=C\F: 3.9
CN(/C=C/F)CN: 9.6

C13H13F3O (±0.3 kcal/mol):

C=CCCO/C=C/c1ccc(C(F)(F)F)cc1: 0.0
C=CCCO/C=C\c1ccc(C(F)(F)F)cc1: 0.0

C15H25N3S (±0.3 kcal/mol):

CN(CS)CC[C@@H]1C[C@@H](N(C)C)Cc2cnccc21: 0.0
CN(CS)CC[C@@H]1C[C@H](N(C)C)Cc2cnccc21: 0.2

C7H11NO2 (±0.2 kcal/mol):

C=CCOC(=O)/C=C/CN: 0.0
C=CCOC(=O)/C=C\CN: 2.1